Bond dissociation enthalpies of O=C(O)CC1CN1c1ccc(Cl)cc1 (computed, gas phase, 298.15 K, machine-learned potential, ±0.6 kcal/mol):

bond: radicals formed | bond dissociation enthalpy (kcal/mol)
- C-C: O=[C]O + [CH2]C1CN1c1ccc(Cl)cc1 | 91.9
- C-H: O=C(O)[CH]C1CN1c1ccc(Cl)cc1 + [H] (hydrogen atom) | 93.9
- C-C: [CH2]C(=O)O + Clc1ccc(N2[CH]C2)cc1 | 93.9
- C-Cl: O=C(O)CC1CN1c1cc[c]cc1 + [Cl] (chlorine atom) | 97.5
- C-N: O=C(O)CC1C[N]1 + Clc1cc[c]cc1 | 98.1
- C-H: O=C(O)CC1[CH]N1c1ccc(Cl)cc1 + [H] (hydrogen atom) | 104.3
- C-H: O=C(O)C[C]1CN1c1ccc(Cl)cc1 + [H] (hydrogen atom) | 106.2
- C-O: O=[C]CC1CN1c1ccc(Cl)cc1 + [OH] (hydroxyl radical) | 110.1
- O-H: [O]C(=O)CC1CN1c1ccc(Cl)cc1 + [H] (hydrogen atom) | 110.6
- C-H: O=C(O)CC1CN1c1[c]cc(Cl)cc1 + [H] (hydrogen atom) | 113.7
- C-H: O=C(O)CC1CN1c1c[c]c(Cl)cc1 + [H] (hydrogen atom) | 114.2